# Reaction thermochemistry, computed (gas phase, 298.15 K, ±0.6 kcal/mol)

reaction: reaction enthalpy (kcal/mol)
C#CCC(=C)C=CS + bromine (BrBr) = C#CCC(=C)C(Br)C(S)Br: -19.4
C#CCC=CC(=C)CN + bromine (BrBr) = C#CCC=CC(Br)(CN)CBr: -27.3
C=C(C#CC)C=CF + hydrogen chloride (Cl) = CC#CC(C=CF)CCl: -7.2
C=C(C#CC)C=CN + bromine (BrBr) = CC#CC(Br)(C=CN)CBr: -20.7